Isomers of C60 with a closed shell (machine-learned potential, ±17 kJ/mol), computed

- C60 no. 816: pairs of pentagons that share an edge 6, roundness (shortest over longest axis) 0.78, energy above the lowest C60 cage with a closed shell 528 kJ/mol
- C60 no. 1600: pairs of pentagons that share an edge 6, roundness (shortest over longest axis) 0.74, energy above the lowest C60 cage with a closed shell 547 kJ/mol
- C60 no. 847: pairs of pentagons that share an edge 7, roundness (shortest over longest axis) 0.76, energy above the lowest C60 cage with a closed shell 665 kJ/mol
- C60 no. 1362: pairs of pentagons that share an edge 7, roundness (shortest over longest axis) 0.76, energy above the lowest C60 cage with a closed shell 672 kJ/mol
- C60 no. 1254: pairs of pentagons that share an edge 7, roundness (shortest over longest axis) 0.68, energy above the lowest C60 cage with a closed shell 712 kJ/mol
- C60 no. 765: pairs of pentagons that share an edge 8, roundness (shortest over longest axis) 0.72, energy above the lowest C60 cage with a closed shell 761 kJ/mol
- C60 no. 429: pairs of pentagons that share an edge 9, roundness (shortest over longest axis) 0.66, energy above the lowest C60 cage with a closed shell 820 kJ/mol
- C60 no. 277: pairs of pentagons that share an edge 11, roundness (shortest over longest axis) 0.70, energy above the lowest C60 cage with a closed shell 941 kJ/mol
- C60 no. 145: pairs of pentagons that share an edge 10, roundness (shortest over longest axis) 0.59, energy above the lowest C60 cage with a closed shell 960 kJ/mol
- C60 no. 503: pairs of pentagons that share an edge 10, roundness (shortest over longest axis) 0.62, energy above the lowest C60 cage with a closed shell 960 kJ/mol
- C60 no. 266: pairs of pentagons that share an edge 11, roundness (shortest over longest axis) 0.67, energy above the lowest C60 cage with a closed shell 1028 kJ/mol
- C60 no. 276: pairs of pentagons that share an edge 12, roundness (shortest over longest axis) 0.62, energy above the lowest C60 cage with a closed shell 1143 kJ/mol